Computed conformers (gas phase, atoms numbered as in the SMILES, hydrogens last, ±0.4 kJ/mol)

NC(=O)c1ccc(C=O)o1:

| conformer | shape | ΔE (kJ/mol) |
| --- | --- | --- |
| 1 | H11-N1-C2-O3 179°; N1-C2-C4-C5 -180°; C6-C7-C8-O9 -180° | 0.0 |
| 2 | H11-N1-C2-O3 180°; N1-C2-C4-C5 0°; C6-C7-C8-O9 0° | 15.3 |
| 3 | H11-N1-C2-O3 159°; N1-C2-C4-C5 -15°; C6-C7-C8-O9 179° | 21.5 |

N#CC(=S)CCN:

| conformer | shape | ΔE (kJ/mol) |
| --- | --- | --- |
| 1 | C2-C3-C5-C6 -53°; C3-C5-C6-N7 -56°; C5-C6-N7-H12 -68° | 0.0 |
| 2 | C2-C3-C5-C6 -74°; C3-C5-C6-N7 -65°; C5-C6-N7-H12 64° | 0.4 |
| 3 | C2-C3-C5-C6 -60°; C3-C5-C6-N7 -65°; C5-C6-N7-H12 71° | 1.6 |
| 4 | C2-C3-C5-C6 -74°; C3-C5-C6-N7 179°; C5-C6-N7-H12 -62° | 2.9 |
| 5 | C2-C3-C5-C6 -68°; C3-C5-C6-N7 178°; C5-C6-N7-H12 -172° | 3.1 |

CC(C)(C)CCc1cccc(C(N)=O)c1:

| conformer | shape | ΔE (kJ/mol) |
| --- | --- | --- |
| 1 | C1-C2-C5-C6 61°; C2-C5-C6-C7 -180°; C5-C6-C7-C8 -89°; C10-C11-C12-N13 -21°; C11-C12-N13-H32 -22° | 0.0 |
| 2 | C1-C2-C5-C6 -178°; C2-C5-C6-C7 -178°; C5-C6-C7-C8 -93°; C10-C11-C12-N13 19°; C11-C12-N13-H32 22° | 0.1 |
| 3 | C1-C2-C5-C6 -61°; C2-C5-C6-C7 180°; C5-C6-C7-C8 -89°; C10-C11-C12-N13 -161°; C11-C12-N13-H32 22° | 0.7 |

COc1cccc(/C=C/CF)c1:

| conformer | shape | ΔE (kJ/mol) |
| --- | --- | --- |
| 1 | C1-O2-C3-C4 180°; C6-C7-C8-C9 -177°; C8-C9-C10-F11 -122° | 0.0 |
| 2 | C1-O2-C3-C4 0°; C6-C7-C8-C9 7°; C8-C9-C10-F11 -122° | 0.7 |
| 3 | C1-O2-C3-C4 0°; C6-C7-C8-C9 -167°; C8-C9-C10-F11 -122° | 1.1 |
| 4 | C1-O2-C3-C4 180°; C6-C7-C8-C9 -13°; C8-C9-C10-F11 1° | 2.0 |